Computed conformers (gas phase, atoms numbered as in the SMILES, hydrogens last, ±0.1 kcal/mol)

O/C(Cl)=C\c1ccncc1

conformer,shape,energy above the lowest (kcal/mol)
1,H11-O1-C2-Cl3 -1°; C2-C4-C5-C6 180°,0.00
2,H11-O1-C2-Cl3 170°; C2-C4-C5-C6 145°,1.52

C=C/C=C(/C1CC1)S(C)(=O)=O

conformer,shape,energy above the lowest (kcal/mol)
1,C1-C2-C3-C4 -178°; C3-C4-C5-C6 -19°; C3-C4-S8-C9 96°,0.00
2,C1-C2-C3-C4 175°; C3-C4-C5-C6 -25°; C3-C4-S8-C9 -72°,0.78
3,C1-C2-C3-C4 178°; C3-C4-C5-C6 40°; C3-C4-S8-C9 137°,0.91
4,C1-C2-C3-C4 46°; C3-C4-C5-C6 -20°; C3-C4-S8-C9 59°,5.64

C=C[C@@H](N)C[N+](=O)[O-]

conformer,shape,energy above the lowest (kcal/mol)
1,C1-C2-C3-N4 -9°; C2-C3-N4-H13 -70°; C2-C3-C5-N6 163°; C3-C5-N6-O7 76°; hydrogen bond N4-H···O7 2.27 Å,0.00
2,C1-C2-C3-N4 126°; C2-C3-N4-H13 -68°; C2-C3-C5-N6 168°; C3-C5-N6-O7 -100°; hydrogen bond N4-H···O8 2.27 Å,0.10
3,C1-C2-C3-N4 -7°; C2-C3-N4-H13 -53°; C2-C3-C5-N6 -53°; C3-C5-N6-O7 -64°; hydrogen bond N4-H···O7 2.26 Å,0.27
4,C1-C2-C3-N4 118°; C2-C3-N4-H13 64°; C2-C3-C5-N6 -50°; C3-C5-N6-O7 -48°; hydrogen bond N4-H···O7 2.25 Å,0.28
5,C1-C2-C3-N4 124°; C2-C3-N4-H13 52°; C2-C3-C5-N6 57°; C3-C5-N6-O7 64°,0.48

CS[C@@H](N[S@](C)=O)C(=O)O

conformer,shape,energy above the lowest (kcal/mol)
1,C1-S2-C3-N4 -57°; S2-C3-N4-S5 -115°; C3-N4-S5-C6 75°; S2-C3-C8-O9 -106°; C3-C8-O10-H19 -179°; hydrogen bond N4-H···O9 2.17 Å,0.00
2,C1-S2-C3-N4 62°; S2-C3-N4-S5 -149°; C3-N4-S5-C6 72°; S2-C3-C8-O9 -2°; C3-C8-O10-H19 1°; hydrogen bond O10-H···O7 1.71 Å,1.49
3,C1-S2-C3-N4 -99°; S2-C3-N4-S5 42°; C3-N4-S5-C6 175°; S2-C3-C8-O9 85°; C3-C8-O10-H19 8°; hydrogen bond O10-H···O7 1.71 Å,2.36
4,C1-S2-C3-N4 -61°; S2-C3-N4-S5 -170°; C3-N4-S5-C6 -177°; S2-C3-C8-O9 -90°; C3-C8-O10-H19 -176°,2.44
5,C1-S2-C3-N4 166°; S2-C3-N4-S5 -160°; C3-N4-S5-C6 -179°; S2-C3-C8-O9 87°; C3-C8-O10-H19 -4°,4.42

C=C[C@@H]1CC[C@@H](C(C)=O)C[C@@H]1NC(C)=O

conformer,shape,energy above the lowest (kcal/mol)
1,C1-C2-C3-C4 2°; C5-C6-C7-C8 -179°; C10-C11-N12-C13 73°; C11-N12-C13-C14 172°; C2 on C3 equatorial; C7 on C6 equatorial; N12 on C11 axial,0.00
2,C1-C2-C3-C4 3°; C5-C6-C7-C8 -157°; C10-C11-N12-C13 72°; C11-N12-C13-C14 171°; C2 on C3 equatorial; C7 on C6 equatorial; N12 on C11 axial,0.19
3,C1-C2-C3-C4 -119°; C5-C6-C7-C8 -172°; C10-C11-N12-C13 78°; C11-N12-C13-C14 177°; C2 on C3 equatorial; C7 on C6 equatorial; N12 on C11 axial,1.51
4,C1-C2-C3-C4 0°; C5-C6-C7-C8 -70°; C10-C11-N12-C13 136°; C11-N12-C13-C14 174°; C2 on C3 equatorial; C7 on C6 equatorial; N12 on C11 axial,1.79
5,C1-C2-C3-C4 -128°; C5-C6-C7-C8 -47°; C10-C11-N12-C13 163°; C11-N12-C13-C14 176°; C2 on C3 axial; C7 on C6 axial; N12 on C11 equatorial,1.95

C=C[C@@H]1CC[C@H](C(C)=O)C[C@H]1NC(C)=O

conformer,shape,energy above the lowest (kcal/mol)
1,C1-C2-C3-C4 -118°; C5-C6-C7-C8 -173°; C10-C11-N12-C13 -75°; C11-N12-C13-C14 -175°; C2 on C3 equatorial; C7 on C6 axial; N12 on C11 equatorial,0.00
2,C1-C2-C3-C4 105°; C5-C6-C7-C8 53°; C10-C11-N12-C13 66°; C11-N12-C13-C14 179°; C2 on C3 equatorial; C7 on C6 axial; N12 on C11 equatorial,4.33
3,C1-C2-C3-C4 -10°; C5-C6-C7-C8 -180°; C10-C11-N12-C13 -75°; C11-N12-C13-C14 -177°; C2 on C3 axial; C7 on C6 equatorial; N12 on C11 axial,4.37
4,C1-C2-C3-C4 136°; C5-C6-C7-C8 -179°; C10-C11-N12-C13 -77°; C11-N12-C13-C14 -177°; C2 on C3 axial; C7 on C6 equatorial; N12 on C11 axial,4.61
5,C1-C2-C3-C4 -9°; C5-C6-C7-C8 168°; C10-C11-N12-C13 -155°; C11-N12-C13-C14 -177°; C2 on C3 axial; C7 on C6 equatorial; N12 on C11 axial,5.08